Calculated reaction energies (isolated molecules, 298.15 K, machine-learned potential, ±0.6 kcal/mol)

reaction: type; ΔH (kcal/mol); Gibbs energy of reaction (kcal/mol)
- C=CCC(=O)CCC + O = C=CCC(O)(O)CCC: hydration of the carbonyl group; -6.6; 5.3
- C=CCC(=O)CCC + Cl = CCCC(=O)CCCCl: addition of hydrogen chloride to the C=C bond; -16.7; -5.6
- C=CCC(=O)CCC + [H][H] = CCCC(=O)CCC: hydrogenation of the C=C bond; -31.0; -21.7
- C=CCC(=O)CCC + CO = C=CCC(O)(CCC)OC: addition of methanol to the carbonyl group; -10.1; 3.5
- C=CCC(=O)CCC + Br = CCCC(=O)CC(C)Br: addition of hydrogen bromide to the C=C bond; -20.0; -8.9
- C=CCC(=O)CCC + C=CC=C = CCCC(=O)CC1CC=CCC1: Diels-Alder reaction with 1,3-butadiene; -40.6; -25.4
- C=CCC(=O)CCC + BrBr = CCCC(=O)CC(Br)CBr: addition of bromine to the C=C bond; -30.1; -18.2
- C=CCC(=O)CCC + NO = C=CCC(CCC)=NO + O: oxime formation; -10.8; -8.8
- C=CCC(=O)CCc1ccccc1 + Br = O=C(CCCBr)CCc1ccccc1: addition of hydrogen bromide to the C=C bond; -19.0; -7.4
- C=CCC(=O)CCc1ccccc1 + ClCl = C=CCC(=O)CC(Cl)c1ccccc1 + Cl: chlorination of a saturated carbon; -29.2; -28.6
- C=CCC(=O)CCc1ccccc1 + C=CC=C = O=C(CCc1ccccc1)CC1CC=CCC1: Diels-Alder reaction with 1,3-butadiene; -40.2; -24.9
- C=CCC(=O)CCc1ccccc1 + C = C=CC + CC(=O)CCc1ccccc1: exchange of groups with methane; 2.1; -0.4
- C=CCC(=O)CCc1ccccc1 + Br = CC(Br)CC(=O)CCc1ccccc1: addition of hydrogen bromide to the C=C bond; -20.2; -8.9
- C=CCC(=O)CCc1ccccc1 + CN = C=CCC(CCc1ccccc1)=NC + O: imine formation with methylamine; -0.8; 0.8
- C=CCC(=O)CCc1ccccc1 + CO = C=CCC(O)(CCc1ccccc1)OC: addition of methanol to the carbonyl group; -9.6; 3.9
- C=CCC(=O)CCc1ccccc1 + Cl = CC(Cl)CC(=O)CCc1ccccc1: addition of hydrogen chloride to the C=C bond; -18.4; -7.2
- C=CCC(=O)CF + NO = C=CCC(CF)=NO + O: oxime formation; -11.8; -9.8
- C=CCC(=O)CF + Cl = CC(Cl)CC(=O)CF: addition of hydrogen chloride to the C=C bond; -17.7; -6.6
- C=CCC(=O)CF + C=CC=C = O=C(CF)CC1CC=CCC1: Diels-Alder reaction with 1,3-butadiene; -40.6; -25.4
- C=CCC(=O)CF + C = C=CCC(C)=O + CF: exchange of groups with methane; 2.6; 1.5
- C=CCC(=O)CF + Br = CC(Br)CC(=O)CF: addition of hydrogen bromide to the C=C bond; -19.5; -8.4
- C=CCC(=O)CF + O = CC(O)CC(=O)CF: addition of water to the C=C bond; -13.7; -1.6
- C=CCC(=O)CF + CO = C=CCC(O)(CF)OC: addition of methanol to the carbonyl group; -11.4; 2.6
- C=CCC(=O)CF + BrBr = O=C(CF)CC(Br)CBr: addition of bromine to the C=C bond; -29.5; -17.7
- C=CCC(=O)CNC(C)=O + C=CC=C = CC(=O)NCC(=O)CC1CC=CCC1: Diels-Alder reaction with 1,3-butadiene; -40.6; -25.4
- C=CCC(=O)CNC(C)=O + [H][H] = CCCC(=O)CNC(C)=O: hydrogenation of the C=C bond; -31.2; -22.4
- C=CCC(=O)CNC(C)=O + BrBr = CC(=O)NCC(=O)CC(Br)CBr: addition of bromine to the C=C bond; -27.8; -15.7
- C=CCC(=O)CNC(C)=O + Br = CC(=O)NCC(=O)CCCBr: addition of hydrogen bromide to the C=C bond; -18.5; -7.1
- C=CCC(=O)CNC(C)=O + CO = C=CCC(O)(CNC(C)=O)OC: addition of methanol to the carbonyl group; -9.4; 4.6
- C=CCC(=O)CNC(C)=O + Br = CC(=O)NCC(=O)CC(C)Br: addition of hydrogen bromide to the C=C bond; -18.5; -6.9
- C=CCC(=O)CNC(C)=O + C#N = C=CCC(O)(C#N)CNC(C)=O: addition of hydrogen cyanide to the carbonyl group; -13.9; -1.4
- C=CCC(=O)CNC(C)=O + [H][H] = C=CCC(O)CNC(C)=O: hydrogenation of the C=O bond; -16.3; -6.3
- C=CCC(=O)CP(=O)(OC)OC + C = C=C + CCC(=O)CP(=O)(OC)OC: exchange of groups with methane; 3.0; 2.0
- C=CCC(=O)CP(=O)(OC)OC + NO = C=CCC(CP(=O)(OC)OC)=NO + O: oxime formation; -11.6; -9.9
- C=CCC(=O)CP(=O)(OC)OC + C=CC=C = COP(=O)(CC(=O)CC1CC=CCC1)OC: Diels-Alder reaction with 1,3-butadiene; -40.9; -25.5
- C=CCC(=O)CP(=O)(OC)OC + BrBr = COP(=O)(CC(=O)CC(Br)CBr)OC: addition of bromine to the C=C bond; -29.8; -17.3
- C=CCC(=O)CP(=O)(OC)OC + Br = COP(=O)(CC(=O)CCCBr)OC: addition of hydrogen bromide to the C=C bond; -19.3; -7.6
- C=CCC(=O)CP(=O)(OC)OC + O = COP(=O)(CC(=O)CCCO)OC: addition of water to the C=C bond; -10.3; 2.4
- C=CCC(=O)CP(=O)(OC)OC + ClCl = C=CC(Cl)C(=O)CP(=O)(OC)OC + Cl: chlorination of a saturated carbon; -27.4; -26.4
- C=CCC(=O)CP(=O)(OC)OC + ClCl = C=CCC(=O)C(Cl)P(=O)(OC)OC + Cl: chlorination of a saturated carbon; -23.1; -22.4
- C=CCC(=O)CS(C)(=O)=O + ClCl = C=CC(Cl)C(=O)CS(C)(=O)=O + Cl: chlorination of a saturated carbon; -27.1; -26.3
- C=CCC(=O)CS(C)(=O)=O + [H][H] = CCCC(=O)CS(C)(=O)=O: hydrogenation of the C=C bond; -31.3; -22.3
- C=CCC(=O)CS(C)(=O)=O + Cl = CC(Cl)CC(=O)CS(C)(=O)=O: addition of hydrogen chloride to the C=C bond; -17.4; -6.1
- C=CCC(=O)CS(C)(=O)=O + O = CC(O)CC(=O)CS(C)(=O)=O: addition of water to the C=C bond; -15.1; -3.2
- C=CCC(=O)CS(C)(=O)=O + [H][H] = C=CCC(O)CS(C)(=O)=O: hydrogenation of the C=O bond; -17.6; -8.3
- C=CCC(=O)CS(C)(=O)=O + O = CS(=O)(=O)CC(=O)CCCO: addition of water to the C=C bond; -10.8; 1.9
- C=CCC(=O)CS(C)(=O)=O + Cl = CS(=O)(=O)CC(=O)CCCCl: addition of hydrogen chloride to the C=C bond; -16.4; -5.3
- C=CCC(=O)CS(C)(=O)=O + C#N = C=CCC(O)(C#N)CS(C)(=O)=O: addition of hydrogen cyanide to the carbonyl group; -12.2; -0.2
- C=CCC(=O)C[N+](=O)[O-] + Cl = CC(Cl)CC(=O)C[N+](=O)[O-]: addition of hydrogen chloride to the C=C bond; -17.3; -6.1
- C=CCC(=O)C[N+](=O)[O-] + C#N = C=CCC(O)(C#N)C[N+](=O)[O-]: addition of hydrogen cyanide to the carbonyl group; -13.3; -1.0
- C=CCC(=O)C[N+](=O)[O-] + O = C=CCC(O)(O)C[N+](=O)[O-]: hydration of the carbonyl group; -11.0; 1.7
- C=CCC(=O)C[N+](=O)[O-] + C=CC=C = O=C(CC1CC=CCC1)C[N+](=O)[O-]: Diels-Alder reaction with 1,3-butadiene; -41.0; -25.7
- C=CCC(=O)C[N+](=O)[O-] + 3 [H][H] = C=CCC(=O)CN + 2 O: reduction of the nitro group with hydrogen; -107.9; -104.6
- C=CCC(=O)C[N+](=O)[O-] + C = C=C + CCC(=O)C[N+](=O)[O-]: exchange of groups with methane; 3.5; 2.8
- C=CCC(=O)C[N+](=O)[O-] + CO = C=CCC(O)(C[N+](=O)[O-])OC: addition of methanol to the carbonyl group; -13.2; 0.9
- C=CCC(=O)C[N+](=O)[O-] + NO = C=CCC(C[N+](=O)[O-])=NO + O: oxime formation; -12.9; -10.7
- C=CCCC(=O)CCO + O = C=CCCC(O)(O)CCO: hydration of the carbonyl group; -5.0; 6.7
- C=CCCC(=O)CCO + O = CC(O)CCC(=O)CCO: addition of water to the C=C bond; -13.4; -2.0
- C=CCCC(=O)CCO = C=CCCC(=O)CC=O + [H][H]: loss of hydrogen from the alcohol; 20.8; 11.9
- C=CCCC(=O)CCO + Cl = CC(Cl)CCC(=O)CCO: addition of hydrogen chloride to the C=C bond; -19.1; -8.0
- C=CCCC(=O)CCO + ClCl = C=CCCC(=O)C(Cl)CO + Cl: chlorination of a saturated carbon; -26.2; -25.3
- C=CCCC(=O)CCO + CN = C=CCCC(CCO)=NC + O: imine formation with methylamine; 0.1; 1.7
- C=CCCC(=O)CCO + C = C=CC + CCC(=O)CCO: exchange of groups with methane; 2.2; -0.2
- C=CCCC(=O)CCO + O = O=C(CCO)CCCCO: addition of water to the C=C bond; -9.3; 3.6
- C=CCCC(=O)CO + C = C=CCCC=O + CCO: exchange of groups with methane; 11.0; 8.7
- C=CCCC(=O)CO + O = CC(O)CCC(=O)CO: addition of water to the C=C bond; -14.0; -2.2
- C=CCCC(=O)CO + Br = O=C(CO)CCCCBr: addition of hydrogen bromide to the C=C bond; -16.8; -5.4
- C=CCCC(=O)CO + C=CC=C = O=C(CO)CCC1CC=CCC1: Diels-Alder reaction with 1,3-butadiene; -39.6; -24.4
- C=CCCC(=O)CO + NO = C=CCCC(CO)=NO + O: oxime formation; -9.0; -7.4
- C=CCCC(=O)CO + Br = CC(Br)CCC(=O)CO: addition of hydrogen bromide to the C=C bond; -20.0; -9.2
- C=CCCC(=O)CO + O = C=CCCC(O)(O)CO: hydration of the carbonyl group; -5.9; 5.8
- C=CCCC(=O)CO + CO = C=CCCC(O)(CO)OC: addition of methanol to the carbonyl group; -6.5; 7.2
- CC#CCC(=O)CCOC + CO = CC#CCC(O)(CCOC)OC: addition of methanol to the carbonyl group; -9.0; 5.0
- CC#CCC(=O)CCOC + ClCl = CC#CCC(=O)CC(Cl)OC + Cl: chlorination of a saturated carbon; -34.5; -33.8
- CC#CCC(=O)CCOC + ClCl = CC#CCC(=O)C(Cl)COC + Cl: chlorination of a saturated carbon; -26.7; -25.9
- CC#CCC(=O)CCOC + C#N = CC#CCC(O)(C#N)CCOC: addition of hydrogen cyanide to the carbonyl group; -15.2; -3.1
- CC#CCC(=O)CCOC + C = CC#CCC(C)=O + CCOC: exchange of groups with methane; 2.2; -0.3
- CC#CCC(=O)CCOC + [H][H] = CC=CCC(=O)CCOC: hydrogenation of the C#C bond to C=C; -39.0; -29.6
- CC#CCC(=O)CCOC + O = CC#CCC(O)(O)CCOC: hydration of the carbonyl group; -9.3; 3.2
- CC#CCC(=O)CCOC + CN = CC#CCC(CCOC)=NC + O: imine formation with methylamine; -0.2; 1.4
- CC#CCC(=O)CN + ClCl = NCC(=O)CC#CCCl + Cl: chlorination of a saturated carbon; -24.0; -22.9
- CC#CCC(=O)CN + [H][H] = CC#CCC(O)CN: hydrogenation of the C=O bond; -17.4; -7.7
- CC#CCC(=O)CN + ClCl = CC#CC(Cl)C(=O)CN + Cl: chlorination of a saturated carbon; -24.9; -24.4
- CC#CCC(=O)CN + C#N = CC#CCC(O)(C#N)CN: addition of hydrogen cyanide to the carbonyl group; -13.6; -1.5
- CC#CCC(=O)CN + C = C#CCC(=O)CN + CC: exchange of groups with methane; 7.3; 7.5
- CC#CCC(=O)CN + C = CC#CCC + NCC=O: exchange of groups with methane; 8.7; 6.9
- CC#CCC(=O)CN + [H][H] = CC=CCC(=O)CN: hydrogenation of the C#C bond to C=C; -39.2; -29.5
- CC#CCC(=O)CN + CO = CC#CCC(O)(CN)OC: addition of methanol to the carbonyl group; -13.1; 1.3
- CC#CCC(=O)CN(C)C + [H][H] = CC#CCC(O)CN(C)C: hydrogenation of the C=O bond; -18.6; -9.4
- CC#CCC(=O)CN(C)C + ClCl = CC#CC(Cl)C(=O)CN(C)C + Cl: chlorination of a saturated carbon; -24.0; -23.3
- CC#CCC(=O)CN(C)C + C = CC#CCC=O + CCN(C)C: exchange of groups with methane; 9.1; 6.5
- CC#CCC(=O)CN(C)C + [H][H] = CC=CCC(=O)CN(C)C: hydrogenation of the C#C bond to C=C; -39.1; -29.5
- CC#CCC(=O)CN(C)C + C = CC#CCC + CN(C)CC=O: exchange of groups with methane; 8.7; 6.2
- CC#CCC(=O)CN(C)C + ClCl = CN(C)CC(=O)CC#CCCl + Cl: chlorination of a saturated carbon; -25.0; -23.9
- CC#CCC(=O)CN(C)C + O = CC#CCC(O)(O)CN(C)C: hydration of the carbonyl group; -9.5; 2.7
- CC#CCC(=O)CN(C)C + CO = CC#CCC(O)(CN(C)C)OC: addition of methanol to the carbonyl group; -12.8; 1.0